Geometry and vibrations (calculated, isolated molecules, Å, at the energy minimum)

C=C(C)[C@@](O)(C#N)CN, C6H10N2O:

19
C=C(C)[C@@](O)(C#N)CN C6H10N2O
C 0.575 -1.076 -0.627
O 0.897 1.301 -0.717
C -1.870 1.050 -0.520
C 1.371 0.167 1.302
N 1.908 -1.156 -1.211
H -1.551 2.043 -0.830
H 0.324 -1.891 0.055
H 1.622 0.911 -1.230
H -0.711 -0.067 2.569
H -0.155 -1.058 -1.434
H 1.935 -1.804 -1.983
H -2.892 1.100 -0.154
H -2.419 0.427 2.062
H -1.851 0.420 -1.409
C -0.965 0.526 0.554
C 0.464 0.264 0.128
C -1.383 0.277 1.795
H 2.587 -1.461 -0.526
N 2.114 0.027 2.177

Vibrational wavenumbers, cm⁻¹: 55, 113, 153, 170, 189, 199, 288, 298, 338, 389, 456, 471, 526, 579, 597, 636, 716, 735, 853, 923, 939, 956, 1008, 1027, 1060, 1078, 1098, 1159, 1232, 1307, 1331, 1403, 1416, 1437, 1457, 1485, 1499, 1503, 1662, 1705, 2280, 3041, 3048, 3114, 3120, 3142, 3153, 3244, 3521, 3616, 3668
Zero-point energy: 4.302 eV
Entropy at 298.15 K (vibrations below 60 cm^-1 counted as 60): 405.0 J/(mol K)
Rotational constants (GHz): 2.068, 1.482, 1.105

CO[C@@H]1[C@@H]2CCCCC[C@@H]2[C@H]2CN[C@@H]21, C12H21NO:

35
CO[C@@H]1[C@@H]2CCCCC[C@@H]2[C@H]2CN[C@@H]21 C12H21NO
H 0.181 -3.251 -0.134
H -2.669 2.699 0.716
H -0.128 -0.931 1.825
H 2.022 -2.202 2.058
H 2.838 0.404 -0.330
C -1.086 1.404 -1.165
H -2.646 -0.012 -0.467
C 2.052 -0.242 0.071
C 2.543 -1.689 0.048
C 0.360 -2.800 0.848
H 0.594 2.530 -2.658
H 0.013 -3.528 1.585
H 2.422 -2.094 -0.963
C -0.481 -1.531 0.985
H -1.133 0.929 -2.157
H -1.620 3.223 -2.096
C -0.548 -0.683 -0.280
C 0.398 2.751 -1.604
N -1.076 2.887 -1.310
H -1.506 -1.813 1.235
H 0.334 1.822 0.305
H 1.003 3.589 -1.268
H 3.615 -1.701 0.255
C 0.801 0.031 -0.751
C 0.346 1.476 -0.732
C 1.858 -2.605 1.054
C -2.821 1.797 1.310
H 0.999 -0.287 -1.779
O -1.750 0.888 1.143
H -3.769 1.329 1.024
H -0.856 -1.350 -1.090
C -1.675 0.409 -0.179
H 1.895 0.079 1.105
H -2.857 2.054 2.365
H 2.345 -3.582 1.030

Vibrational wavenumbers, cm⁻¹: 45, 115, 120, 155, 173, 211, 220, 234, 248, 299, 335, 351, 377, 389, 410, 454, 493, 538, 634, 700, 704, 757, 812, 818, 841, 856, 883, 901, 927, 954, 962, 989, 1000, 1023, 1041, 1055, 1071, 1087, 1100, 1119, 1125, 1138, 1162, 1180, 1182, 1191, 1199, 1209, 1226, 1233, 1234, 1256, 1271, 1274, 1301, 1308, 1316, 1341, 1348, 1351, 1358, 1382, 1388, 1391, 1396, 1400, 1402, 1422, 1436, 1481, 1485, 1488, 1489, 1498, 1500, 1504, 1513, 1526, 2948, 2990, 2998, 3009, 3010, 3012, 3013, 3018, 3019, 3035, 3036, 3055, 3060, 3061, 3063, 3066, 3080, 3086, 3118, 3139, 3504
Zero-point energy: 8.717 eV
Entropy at 298.15 K (vibrations below 60 cm^-1 counted as 60): 459.3 J/(mol K)
Rotational constants (GHz): 1.135, 0.523, 0.399

CC(=O)CCC#CCl, C6H7ClO:

15
CC(=O)CCC#CCl C6H7ClO
H -0.635 1.773 0.628
C -0.506 1.242 -0.314
O 1.809 0.756 1.097
H 1.006 -2.172 1.663
C -1.750 1.285 -1.080
C -0.061 -0.189 -0.037
C -2.777 1.293 -1.710
C 1.747 -1.625 1.079
C 1.229 -0.249 0.751
H 0.279 1.770 -0.854
H 1.911 -2.189 0.160
H -0.831 -0.733 0.515
H 0.078 -0.738 -0.971
Cl -4.175 1.324 -2.564
H 2.674 -1.548 1.636

Vibrational wavenumbers, cm⁻¹: 27, 58, 65, 107, 194, 196, 262, 359, 360, 473, 476, 566, 661, 743, 857, 926, 954, 1076, 1082, 1111, 1192, 1198, 1312, 1317, 1393, 1411, 1462, 1476, 1483, 1487, 1776, 2297, 3040, 3046, 3068, 3077, 3110, 3116, 3165
Zero-point energy: 3.098 eV
Entropy at 298.15 K (vibrations below 60 cm^-1 counted as 60): 412.0 J/(mol K)
Rotational constants (GHz): 7.127, 0.477, 0.451

CC(C)[C@@]1(C(=O)[C@@H]2C[C@@H](Br)OC[C@H]3CCCCC[C@H]32)[C@H]2CC[C@]21S, C20H31BrO2S:

55
CC(C)[C@@]1(C(=O)[C@@H]2C[C@@H](Br)OC[C@H]3CCCCC[C@H]32)[C@H]2CC[C@]21S C20H31BrO2S
C 0.423 2.462 2.646
H -1.737 4.915 1.467
C 3.724 -1.514 -0.485
H 0.015 3.527 0.013
C -0.399 3.753 2.660
H 0.962 -4.230 -3.207
H 4.326 -0.396 -2.289
C -0.350 1.190 2.282
C -1.462 3.864 1.566
C 0.503 -3.814 -0.502
H 1.367 -2.561 -3.624
H -3.396 2.380 -0.163
H 0.290 4.596 2.579
H -2.265 -0.688 1.841
H -0.242 -2.948 -3.026
S 1.699 1.043 -2.390
H 0.072 -1.115 1.198
H -1.595 3.861 -0.577
H -2.372 3.356 1.891
C -2.009 -1.096 0.863
C -3.137 -0.802 -0.115
H -0.561 -3.577 -0.549
H -0.891 3.855 3.629
C 1.282 -1.495 -1.082
H -1.360 1.231 2.699
C 2.355 -0.899 -0.213
H 0.139 0.340 2.765
H -3.187 -1.508 -0.932
C -1.320 1.828 -0.027
O -0.889 -0.958 -1.843
H 4.519 -0.953 -0.001
H 3.590 -1.951 -2.714
H 0.625 1.150 0.400
H -1.132 1.628 -1.086
H 0.878 2.338 3.630
C 0.814 -3.188 -2.924
H 0.610 -4.873 -0.736
H 3.841 -2.569 -0.242
C -0.139 -0.986 -0.888
O -3.212 0.443 -0.652
C 3.592 -1.139 -1.988
C 1.297 -2.967 -1.495
C -2.804 1.529 0.173
H 0.847 -3.656 0.521
H 2.335 -3.299 -1.445
H 1.254 2.565 1.944
C 2.233 -0.496 -1.696
C -0.599 -0.600 0.507
Br -4.837 -1.223 0.908
H -1.992 -2.179 0.989
H -3.076 1.331 1.213
H 0.679 0.558 -3.111
C -1.044 3.321 0.195
H 2.116 -0.300 0.654
C -0.378 0.916 0.770

Vibrational wavenumbers, cm⁻¹: 29, 33, 47, 61, 69, 81, 102, 110, 113, 127, 152, 177, 189, 202, 203, 221, 230, 237, 243, 258, 264, 266, 293, 314, 319, 327, 334, 344, 364, 376, 390, 412, 442, 460, 476, 516, 551, 568, 586, 604, 614, 682, 728, 760, 773, 786, 796, 814, 846, 847, 857, 880, 907, 914, 931, 933, 937, 942, 951, 957, 964, 972, 978, 986, 992, 1013, 1035, 1049, 1054, 1061, 1076, 1091, 1107, 1114, 1123, 1130, 1142, 1154, 1158, 1161, 1175, 1199, 1203, 1215, 1222, 1228, 1237, 1250, 1254, 1267, 1278, 1281, 1288, 1305, 1310, 1314, 1330, 1331, 1351, 1352, 1362, 1369, 1380, 1384, 1393, 1398, 1400, 1404, 1407, 1412, 1419, 1422, 1426, 1438, 1483, 1487, 1491, 1492, 1493, 1494, 1499, 1509, 1510, 1512, 1515, 1517, 1520, 1739, 2675, 3017, 3022, 3024, 3025, 3026, 3030, 3036, 3036, 3037, 3042, 3046, 3060, 3061, 3062, 3066, 3068, 3068, 3073, 3075, 3086, 3098, 3099, 3104, 3106, 3111, 3119, 3135, 3136, 3179, 3192
Zero-point energy: 13.048 eV
Entropy at 298.15 K (vibrations below 60 cm^-1 counted as 60): 692.3 J/(mol K)
Rotational constants (GHz): 0.230, 0.142, 0.104